Bonds broken and formed (computed, gas phase, 298.15 K, bond dissociation enthalpies in kcal/mol, machine-learned potential, ±0.6 kcal/mol)

CC(=O)OC1C(=O)NC(=O)C1C(C)C + CCl -> COC1C(=O)NC(=O)C1C(C)C + CC(=O)Cl: ΔH 14.5 kcal/mol
  broken: O-C in CC(=O)OC1C(=O)NC(=O)C1C(C)C 101.7, C-Cl in CCl 83.6
  formed: O-C in COC1C(=O)NC(=O)C1C(C)C 86.6, C-Cl in CC(=O)Cl 84.2